**Vibrations (calculated, gas phase, harmonic)**

C#CC(=O)CCC(=O)Oc1ccccc1, C12H10O3:

Harmonic vibrations (cm^-1): 16, 22, 36, 64, 96, 101, 136, 211, 241, 275, 282, 319, 408, 418, 492, 505, 540, 564, 595, 617, 624, 658, 688, 702, 704, 766, 775, 838, 843, 886, 934, 973, 982, 999, 1003, 1021, 1044, 1062, 1094, 1123, 1172, 1178, 1186, 1224, 1240, 1260, 1322, 1348, 1389, 1413, 1447, 1464, 1491, 1530, 1645, 1649, 1741, 1815, 2154, 3056, 3070, 3102, 3132, 3187, 3195, 3205, 3211, 3215, 3456
Zero-point energy: 118.9 kcal/mol
Entropy at 298.15 K (vibrations below 60 cm^-1 counted as 60): 497.5 J/(mol K)
Rotational constants (GHz): 1.689, 0.274, 0.251

C[C@H](COc1cc(S)no1)OC(F)F, C7H9F2NO3S:

Harmonic vibrations (cm^-1): 27, 30, 33, 75, 101, 130, 178, 186, 213, 223, 224, 242, 338, 365, 399, 420, 489, 534, 559, 569, 641, 700, 748, 751, 786, 828, 895, 929, 932, 957, 980, 1013, 1063, 1073, 1090, 1131, 1154, 1166, 1196, 1248, 1291, 1334, 1341, 1377, 1403, 1416, 1423, 1431, 1441, 1498, 1502, 1510, 1513, 1662, 2707, 3051, 3059, 3091, 3116, 3131, 3156, 3167, 3296
Zero-point energy: 103.7 kcal/mol
Entropy at 298.15 K (vibrations below 60 cm^-1 counted as 60): 503.8 J/(mol K)
Rotational constants (GHz): 1.661, 0.219, 0.198

C1C[C@H]2SSC[C@H]12, C5H8S2:

Harmonic vibrations (cm^-1): 96, 229, 275, 352, 381, 456, 473, 582, 658, 734, 822, 881, 902, 931, 997, 1024, 1040, 1076, 1143, 1164, 1204, 1224, 1233, 1250, 1260, 1295, 1320, 1413, 1488, 1496, 1504, 3046, 3061, 3076, 3077, 3084, 3140, 3142, 3156
Zero-point energy: 76.7 kcal/mol
Entropy at 298.15 K (vibrations below 60 cm^-1 counted as 60): 343.1 J/(mol K)
Rotational constants (GHz): 3.286, 1.655, 1.170

O/N=C/[C@H]1C[C@H](B(O)O)[C@H](C(F)(F)F)C1, C7H11BF3NO3:

Harmonic vibrations (cm^-1): 18, 35, 60, 76, 99, 121, 126, 181, 213, 232, 268, 298, 320, 382, 392, 437, 450, 456, 520, 526, 563, 582, 602, 627, 688, 703, 717, 787, 851, 866, 937, 953, 953, 973, 998, 1011, 1038, 1042, 1064, 1109, 1145, 1153, 1168, 1192, 1204, 1253, 1279, 1287, 1301, 1308, 1316, 1328, 1352, 1384, 1415, 1429, 1441, 1443, 1501, 1510, 1704, 3034, 3048, 3059, 3070, 3087, 3104, 3108, 3148, 3843, 3845, 3890
Zero-point energy: 123.8 kcal/mol
Entropy at 298.15 K (vibrations below 60 cm^-1 counted as 60): 512.6 J/(mol K)
Rotational constants (GHz): 0.882, 0.384, 0.303

O/N=C/[C@H]1C[C@@H](B(O)O)[C@@H](C(F)(F)F)C1, C7H11BF3NO3:

Harmonic vibrations (cm^-1): 31, 45, 49, 92, 121, 122, 140, 190, 202, 242, 259, 301, 321, 374, 400, 431, 450, 484, 522, 525, 537, 576, 594, 614, 663, 718, 728, 775, 850, 886, 916, 945, 965, 973, 1016, 1027, 1040, 1046, 1067, 1092, 1120, 1141, 1187, 1207, 1229, 1248, 1272, 1286, 1298, 1305, 1318, 1335, 1349, 1392, 1400, 1425, 1446, 1449, 1493, 1508, 1702, 3015, 3031, 3045, 3084, 3094, 3100, 3110, 3136, 3845, 3848, 3886
Zero-point energy: 123.8 kcal/mol
Entropy at 298.15 K (vibrations below 60 cm^-1 counted as 60): 508.4 J/(mol K)
Rotational constants (GHz): 0.901, 0.372, 0.307

O/N=C/[C@@H]1C[C@H](C(F)(F)F)[C@@H](B(O)O)C1, C7H11BF3NO3:

Harmonic vibrations (cm^-1): 7, 22, 54, 56, 70, 116, 158, 171, 202, 236, 268, 298, 308, 388, 401, 418, 458, 477, 497, 516, 523, 578, 590, 602, 668, 700, 709, 772, 882, 908, 920, 946, 956, 974, 993, 1014, 1034, 1078, 1095, 1099, 1140, 1152, 1160, 1206, 1239, 1254, 1280, 1281, 1295, 1299, 1310, 1344, 1351, 1370, 1407, 1430, 1447, 1455, 1498, 1512, 1705, 3041, 3042, 3054, 3069, 3078, 3098, 3101, 3123, 3844, 3853, 3898
Zero-point energy: 123.7 kcal/mol
Entropy at 298.15 K (vibrations below 60 cm^-1 counted as 60): 519.0 J/(mol K)
Rotational constants (GHz): 0.766, 0.348, 0.268